# Conformers, computed (gas phase, atoms numbered as in the SMILES, hydrogens last, from a machine-learned potential, ±0.004 eV)

## CN(c1cccnn1)C(C)(C)C

{"conformer": "1", "shape": "C1-N2-C3-C4 -45°; C1-N2-C9-C10 -78°", "relative_energy_ev": 0.000}
{"conformer": "2", "shape": "C1-N2-C3-C4 -2°; C1-N2-C9-C10 -7°", "relative_energy_ev": 0.021}
{"conformer": "3", "shape": "C1-N2-C3-C4 147°; C1-N2-C9-C10 -167°", "relative_energy_ev": 0.025}

## CN(c1cccnn1)[C@]12CCC[C@H]1[C@H]1CCCS[C@H]1S2

{"conformer": "1", "shape": "C1-N2-C3-C4 -62°; C1-N2-C9-C10 -61°; C13 on C14 equatorial; S20 on C19 axial", "relative_energy_ev": 0.000}
{"conformer": "2", "shape": "C1-N2-C3-C4 -54°; C1-N2-C9-C10 159°; C13 on C14 equatorial; S20 on C19 axial", "relative_energy_ev": 0.007}
{"conformer": "3", "shape": "C1-N2-C3-C4 -32°; C1-N2-C9-C10 -56°; C13 on C14 axial; S20 on C19 equatorial", "relative_energy_ev": 0.026}
{"conformer": "4", "shape": "C1-N2-C3-C4 1°; C1-N2-C9-C10 -25°; C13 on C14 equatorial; S20 on C19 axial", "relative_energy_ev": 0.049}
{"conformer": "5", "shape": "C1-N2-C3-C4 -139°; C1-N2-C9-C10 49°; C13 on C14 axial; S20 on C19 equatorial", "relative_energy_ev": 0.100}

## CN(c1cccnn1)[C@]12CCC[C@@H]1[C@H]1CCCS[C@H]1S2

{"conformer": "1", "shape": "C1-N2-C3-C4 139°; C1-N2-C9-C10 150°", "relative_energy_ev": 0.000}
{"conformer": "2", "shape": "C1-N2-C3-C4 -38°; C1-N2-C9-C10 -69°; C13 on C14 axial; S20 on C19 equatorial", "relative_energy_ev": 0.033}
{"conformer": "3", "shape": "C1-N2-C3-C4 -45°; C1-N2-C9-C10 -69°", "relative_energy_ev": 0.074}
{"conformer": "4", "shape": "C1-N2-C3-C4 123°; C1-N2-C9-C10 -77°", "relative_energy_ev": 0.141}